## Computed reaction thermochemistry (isolated molecules, 298.15 K, machine-learned potential, ±3 kJ/mol)

reaction	type	heat of reaction (kJ/mol)
C#CCCCO[N+](=O)[O-] -> C#CCC=CO[N+](=O)[O-] + [H][H]	reverse of the hydrogenation of the C=C bond	133
C#CCC1CC=CCC1O[N+](=O)[O-] -> C#CCC=CO[N+](=O)[O-] + C=CC=C	reverse of the Diels-Alder reaction with 1,3-butadiene	188
C#C + CCC=CO[N+](=O)[O-] -> C#CCC=CO[N+](=O)[O-] + C	reverse of the exchange of groups with methane	-27
C#CC(Cl)C=CO[N+](=O)[O-] + Cl -> C#CCC=CO[N+](=O)[O-] + ClCl	reverse of the chlorination of a saturated carbon	104
C#CCC1CC=CCC1S(C)(=O)=O -> C#CCC=CS(C)(=O)=O + C=CC=C	reverse of the Diels-Alder reaction with 1,3-butadiene	172
C#CCCCS(C)(=O)=O -> C#CCC=CS(C)(=O)=O + [H][H]	reverse of the hydrogenation of the C=C bond	130
C#CCC(Br)CS(C)(=O)=O -> C#CCC=CS(C)(=O)=O + Br	reverse of the addition of hydrogen bromide to the C=C bond	72
C#CCC=CS(=O)(=O)CCl + Cl -> C#CCC=CS(C)(=O)=O + ClCl	reverse of the chlorination of a saturated carbon	96
C#CCC1CC=CCC1SC -> C#CCC=CSC + C=CC=C	reverse of the Diels-Alder reaction with 1,3-butadiene	167
C#CCCCSC -> C#CCC=CSC + [H][H]	reverse of the hydrogenation of the C=C bond	121
C#CCCC(O)SC -> C#CCC=CSC + O	reverse of the addition of water to the C=C bond	48
C#CCC=CSCCl + Cl -> C#CCC=CSC + ClCl	reverse of the chlorination of a saturated carbon	111
C#CCC1CC=CCC1c1ccccc1 -> C#CCC=Cc1ccccc1 + C=CC=C	reverse of the Diels-Alder reaction with 1,3-butadiene	163
C#CCC(Br)Cc1ccccc1 -> C#CCC=Cc1ccccc1 + Br	reverse of the addition of hydrogen bromide to the C=C bond	67
C#CCC=Cc1ccccc1[N+](=O)[O-] + O -> C#CCC=Cc1ccccc1 + O[N+](=O)[O-]	reverse of the nitration of the aromatic ring with nitric acid	113
C#CCC(O)Cc1ccccc1 -> C#CCC=Cc1ccccc1 + O	reverse of the addition of water to the C=C bond	44
CC(C)CC=CC1CC1 -> C(=CC1CC1)CC1CC1 + [H][H]	reverse of the opening of the three-membered ring with hydrogen	164
OC(CCC1CC1)C1CC1 -> C(=CC1CC1)CC1CC1 + O	reverse of the addition of water to the C=C bond	47
C=CC1CC1 + CCC1CC1 -> C(=CC1CC1)CC1CC1 + C	reverse of the exchange of groups with methane	-21
C1=CCC(C2CC2)C(CC2CC2)C1 -> C(=CC1CC1)CC1CC1 + C=CC=C	reverse of the Diels-Alder reaction with 1,3-butadiene	162
BrC(CC1CCC1)C(Br)C1CC1 -> C(=CC1CC1)CC1CCC1 + BrBr	reverse of the addition of bromine to the C=C bond	126
CC1CCC1 + CC=CC1CC1 -> C(=CC1CC1)CC1CCC1 + C	reverse of the exchange of groups with methane	-13
ClC(C=CC1CC1)C1CCC1 + Cl -> C(=CC1CC1)CC1CCC1 + ClCl	reverse of the chlorination of a saturated carbon	128
ClC(CC1CCC1)CC1CC1 -> C(=CC1CC1)CC1CCC1 + Cl	reverse of the addition of hydrogen chloride to the C=C bond	65
O=[N+]([O-])c1ccccc1CCC=CC1CCC1 + O -> C(=CC1CCC1)CCc1ccccc1 + O[N+](=O)[O-]	reverse of the nitration of the aromatic ring with nitric acid	116
ClC1CC(C=CCCc2ccccc2)C1 + Cl -> C(=CC1CCC1)CCc1ccccc1 + ClCl	reverse of the chlorination of a saturated carbon	135
BrC(CCc1ccccc1)CC1CCC1 -> C(=CC1CCC1)CCc1ccccc1 + Br	reverse of the addition of hydrogen bromide to the C=C bond	76
Clc1cccc(CCC=CC2CCC2)c1 + Cl -> C(=CC1CCC1)CCc1ccccc1 + ClCl	reverse of the chlorination of the aromatic ring	125
CC1CC1 + CC=CC1CO1 -> C(=CC1CO1)CC1CC1 + C	reverse of the exchange of groups with methane	-15
CCCCC=CC1CO1 -> C(=CC1CO1)CC1CC1 + [H][H]	reverse of the opening of the three-membered ring with hydrogen	148
ClC1OC1C=CCC1CC1 + Cl -> C(=CC1CO1)CC1CC1 + ClCl	reverse of the chlorination of a saturated carbon	129
BrC(CC1CC1)C(Br)C1CO1 -> C(=CC1CO1)CC1CC1 + BrBr	reverse of the addition of bromine to the C=C bond	116